**Calculated electron affinities of radicals (gas phase, 298.15 K, machine-learned potential, ±0.6 kcal/mol)**

radical: anion | electron affinity (kcal/mol)
NC(=O)[CH]OC(=O)C(O)C(F)(F)F: NC(=O)[CH-]OC(=O)C(O)C(F)(F)F | 49.4
NC(=O)COC(=O)[C](O)C(F)(F)F: NC(=O)COC(=O)[C-](O)C(F)(F)F | 57.7
[O]C(CCl)Cc1ccccc1: [O-]C(CCl)Cc1ccccc1 | 61.5
[NH]C(=O)COC(=O)C(O)C(F)(F)F: [NH-]C(=O)COC(=O)C(O)C(F)(F)F | 83.4
NC(=O)COC(=O)C([O])C(F)(F)F: NC(=O)COC(=O)C([O-])C(F)(F)F | 92.4